Bond dissociation enthalpies (computed, isolated molecules, 298.15 K, machine-learned potential, ±2 kJ/mol)

CSc1ccc2ccc(OC(C)=O)nc2c1:

bond	radicals formed	bond dissociation enthalpy (kJ/mol)
C-S	[CH3] (methyl radical) + CC(=O)Oc1ccc2ccc([S])cc2n1	288
C-O	CSc1ccc2ccc([O])nc2c1 + C[C]=O (acetyl radical)	335
C-S	C[S] + CC(=O)Oc1ccc2cc[c]cc2n1	367
C-C	CSc1ccc2ccc(O[C]=O)nc2c1 + [CH3] (methyl radical)	384
C-H	[CH2]Sc1ccc2ccc(OC(C)=O)nc2c1 + [H] (hydrogen atom)	396
C-O	CSc1ccc2cc[c]nc2c1 + CC([O])=O	409
C-H	[CH2]C(=O)Oc1ccc2ccc(SC)cc2n1 + [H] (hydrogen atom)	412
C-H	CSc1c[c]c2ccc(OC(C)=O)nc2c1 + [H] (hydrogen atom)	473
C-H	CSc1ccc2[c]cc(OC(C)=O)nc2c1 + [H] (hydrogen atom)	473
C-H	CSc1[c]cc2ccc(OC(C)=O)nc2c1 + [H] (hydrogen atom)	476
C-H	CSc1ccc2c[c]c(OC(C)=O)nc2c1 + [H] (hydrogen atom)	478
C-H	CSc1[c]c2nc(OC(C)=O)ccc2cc1 + [H] (hydrogen atom)	480

CSc1ccc2ccc(S)cc2n1:

bond	radicals formed	bond dissociation enthalpy (kJ/mol)
C-S	[CH3] (methyl radical) + [S]c1ccc2ccc(S)cc2n1	315
S-H	CSc1ccc2ccc([S])cc2n1 + [H] (hydrogen atom)	338
C-S	C[S] + Sc1ccc2cc[c]nc2c1	355
C-S	CSc1ccc2cc[c]cc2n1 + [SH] (sulfanyl radical)	369
C-H	[CH2]Sc1ccc2ccc(S)cc2n1 + [H] (hydrogen atom)	396
C-H	CSc1c[c]c2ccc(S)cc2n1 + [H] (hydrogen atom)	471
C-H	CSc1ccc2[c]cc(S)cc2n1 + [H] (hydrogen atom)	472
C-H	CSc1ccc2c[c]c(S)cc2n1 + [H] (hydrogen atom)	475
C-H	CSc1[c]cc2ccc(S)cc2n1 + [H] (hydrogen atom)	476
C-H	CSc1ccc2ccc(S)[c]c2n1 + [H] (hydrogen atom)	481

CSc1ccc2ccc(SC)nc2c1:

bond	radicals formed	bond dissociation enthalpy (kJ/mol)
C-S	[CH3] (methyl radical) + CSc1ccc2ccc([S])cc2n1	286
C-S	CSc1ccc2ccc([S])nc2c1 + [CH3] (methyl radical)	314
C-S	CSc1ccc2cc[c]nc2c1 + C[S]	354
C-S	C[S] + CSc1ccc2cc[c]cc2n1	366
C-H	[CH2]Sc1ccc2ccc(SC)nc2c1 + [H] (hydrogen atom)	395
C-H	[CH2]Sc1ccc2ccc(SC)cc2n1 + [H] (hydrogen atom)	395
C-H	CSc1ccc2[c]cc(SC)nc2c1 + [H] (hydrogen atom)	471
C-H	CSc1c[c]c2ccc(SC)nc2c1 + [H] (hydrogen atom)	472
C-H	CSc1[c]cc2ccc(SC)nc2c1 + [H] (hydrogen atom)	476
C-H	CSc1ccc2c[c]c(SC)nc2c1 + [H] (hydrogen atom)	476
C-H	CSc1[c]c2nc(SC)ccc2cc1 + [H] (hydrogen atom)	479

CSc1ccc2ccc([N+](=O)[O-])nc2c1:

bond	radicals formed	bond dissociation enthalpy (kJ/mol)
C-N	CSc1ccc2cc[c]nc2c1 + O=[N+][O-]	275
C-S	[CH3] (methyl radical) + O=[N+]([O-])c1ccc2ccc([S])cc2n1	294
C-S	C[S] + O=[N+]([O-])c1ccc2cc[c]cc2n1	369
C-H	[CH2]Sc1ccc2ccc([N+](=O)[O-])nc2c1 + [H] (hydrogen atom)	398
C-H	CSc1c[c]c2ccc([N+](=O)[O-])nc2c1 + [H] (hydrogen atom)	474
C-H	CSc1ccc2[c]cc([N+](=O)[O-])nc2c1 + [H] (hydrogen atom)	474
C-H	CSc1[c]cc2ccc([N+](=O)[O-])nc2c1 + [H] (hydrogen atom)	476
C-H	CSc1[c]c2nc([N+](=O)[O-])ccc2cc1 + [H] (hydrogen atom)	482
C-H	CSc1ccc2c[c]c([N+](=O)[O-])nc2c1 + [H] (hydrogen atom)	483

CSc1ccc2ccccc2n1:

bond	radicals formed	bond dissociation enthalpy (kJ/mol)
C-S	[CH3] (methyl radical) + [S]c1ccc2ccccc2n1	315
C-S	C[S] + [c]1ccc2ccccc2n1	354
C-H	[CH2]Sc1ccc2ccccc2n1 + [H] (hydrogen atom)	396
C-H	CSc1c[c]c2ccccc2n1 + [H] (hydrogen atom)	471
C-H	CSc1ccc2cc[c]cc2n1 + [H] (hydrogen atom)	471
C-H	CSc1ccc2[c]cccc2n1 + [H] (hydrogen atom)	472
C-H	CSc1ccc2c[c]ccc2n1 + [H] (hydrogen atom)	474
C-H	CSc1[c]cc2ccccc2n1 + [H] (hydrogen atom)	475
C-H	CSc1ccc2ccc[c]c2n1 + [H] (hydrogen atom)	480

CSc1ccc2cccnc2c1:

bond	radicals formed	bond dissociation enthalpy (kJ/mol)
C-S	[CH3] (methyl radical) + [S]c1ccc2cccnc2c1	287
C-S	C[S] + [c]1ccc2cccnc2c1	366
C-H	[CH2]Sc1ccc2cccnc2c1 + [H] (hydrogen atom)	396
C-H	CSc1ccc2cc[c]nc2c1 + [H] (hydrogen atom)	444
C-H	CSc1ccc2[c]ccnc2c1 + [H] (hydrogen atom)	470
C-H	CSc1c[c]c2cccnc2c1 + [H] (hydrogen atom)	472
C-H	CSc1ccc2c[c]cnc2c1 + [H] (hydrogen atom)	475
C-H	CSc1[c]cc2cccnc2c1 + [H] (hydrogen atom)	475
C-H	CSc1[c]c2ncccc2cc1 + [H] (hydrogen atom)	479

Cc1ccc2ccc(Br)nc2c1:

bond	radicals formed	bond dissociation enthalpy (kJ/mol)
C-Br	Cc1ccc2cc[c]nc2c1 + [Br] (bromine atom)	323
C-H	[CH2]c1ccc2ccc(Br)nc2c1 + [H] (hydrogen atom)	374
C-C	[CH3] (methyl radical) + Brc1ccc2cc[c]cc2n1	435
C-H	Cc1ccc2[c]cc(Br)nc2c1 + [H] (hydrogen atom)	471
C-H	Cc1c[c]c2ccc(Br)nc2c1 + [H] (hydrogen atom)	473
C-H	Cc1[c]cc2ccc(Br)nc2c1 + [H] (hydrogen atom)	473
C-H	Cc1ccc2c[c]c(Br)nc2c1 + [H] (hydrogen atom)	479
C-H	Cc1[c]c2nc(Br)ccc2cc1 + [H] (hydrogen atom)	482

Cc1ccc2ccc(C(=O)O)cc2n1:

bond	radicals formed	bond dissociation enthalpy (kJ/mol)
C-H	[CH2]c1ccc2ccc(C(=O)O)cc2n1 + [H] (hydrogen atom)	380
C-C	[CH3] (methyl radical) + O=C(O)c1ccc2cc[c]nc2c1	417
C-C	Cc1ccc2cc[c]cc2n1 + O=[C]O	446
C-O	Cc1ccc2ccc([C]=O)cc2n1 + [OH] (hydroxyl radical)	458
O-H	Cc1ccc2ccc(C([O])=O)cc2n1 + [H] (hydrogen atom)	459
C-H	Cc1c[c]c2ccc(C(=O)O)cc2n1 + [H] (hydrogen atom)	471
C-H	Cc1[c]cc2ccc(C(=O)O)cc2n1 + [H] (hydrogen atom)	472
C-H	Cc1ccc2[c]cc(C(=O)O)cc2n1 + [H] (hydrogen atom)	473
C-H	Cc1ccc2c[c]c(C(=O)O)cc2n1 + [H] (hydrogen atom)	480
C-H	Cc1ccc2ccc(C(=O)O)[c]c2n1 + [H] (hydrogen atom)	485